**Computed conformers (gas phase, atoms numbered as in the SMILES, hydrogens last, ±0.4 kJ/mol)**

**NC(=O)/C=C(/c1ccc([N+](=O)[O-])cc1)C1CC1**

| conformer | shape | relative energy (kJ/mol) |
| --- | --- | --- |
| 1 | H18-N1-C2-O3 -4°; N1-C2-C4-C5 180°; C4-C5-C6-C7 -95°; C8-C9-N10-O11 -1°; C4-C5-C15-C16 -143° | 0.00 |
| 2 | H18-N1-C2-O3 10°; N1-C2-C4-C5 -18°; C4-C5-C6-C7 -48°; C8-C9-N10-O11 1°; C4-C5-C15-C16 163° | 7.64 |
| 3 | H18-N1-C2-O3 172°; N1-C2-C4-C5 141°; C4-C5-C6-C7 149°; C8-C9-N10-O11 0°; C4-C5-C15-C16 -30° | 12.01 |
| 4 | H18-N1-C2-O3 7°; N1-C2-C4-C5 172°; C4-C5-C6-C7 130°; C8-C9-N10-O11 179°; C4-C5-C15-C16 41° | 13.37 |

**NC(=O)/C=C(\c1ccc([N+](=O)[O-])cc1)C1CC1**

| conformer | shape | relative energy (kJ/mol) |
| --- | --- | --- |
| 1 | H18-N1-C2-O3 -173°; N1-C2-C4-C5 -170°; C4-C5-C6-C7 56°; C8-C9-N10-O11 1°; C4-C5-C15-C16 13° | 0.00 |
| 2 | H18-N1-C2-O3 8°; N1-C2-C4-C5 50°; C4-C5-C6-C7 -124°; C8-C9-N10-O11 -179°; C4-C5-C15-C16 -93° | 1.50 |
| 3 | H18-N1-C2-O3 -8°; N1-C2-C4-C5 -60°; C4-C5-C6-C7 -49°; C8-C9-N10-O11 1°; C4-C5-C15-C16 27° | 1.54 |
| 4 | H18-N1-C2-O3 -169°; N1-C2-C4-C5 -176°; C4-C5-C6-C7 100°; C8-C9-N10-O11 0°; C4-C5-C15-C16 19° | 2.18 |
| 5 | H18-N1-C2-O3 171°; N1-C2-C4-C5 -8°; C4-C5-C6-C7 -92°; C8-C9-N10-O11 -180°; C4-C5-C15-C16 18° | 2.86 |

**CC(=O)OC(C)(C)CN(C)C**

| conformer | shape | relative energy (kJ/mol) |
| --- | --- | --- |
| 1 | C1-C2-O4-C5 -180°; C2-O4-C5-C6 -60°; O4-C5-C8-N9 71°; C5-C8-N9-C10 165° | 0.00 |
| 2 | C1-C2-O4-C5 180°; C2-O4-C5-C6 -60°; O4-C5-C8-N9 78°; C5-C8-N9-C10 -73° | 0.73 |
| 3 | C1-C2-O4-C5 180°; C2-O4-C5-C6 -62°; O4-C5-C8-N9 -178°; C5-C8-N9-C10 -122° | 1.24 |
| 4 | C1-C2-O4-C5 179°; C2-O4-C5-C6 -179°; O4-C5-C8-N9 173°; C5-C8-N9-C10 122° | 1.90 |
| 5 | C1-C2-O4-C5 -179°; C2-O4-C5-C6 177°; O4-C5-C8-N9 55°; C5-C8-N9-C10 -127° | 2.13 |

**C[Si](C)(C)[C@H](C(N)=O)[P@]([C@@H]1CC[C@@](N)(F)CSC1)[C@H](O)F**

| conformer | shape | relative energy (kJ/mol) |
| --- | --- | --- |
| 1 | C1-Si2-C5-C6 46°; Si2-C5-C6-N7 100°; C5-C6-N7-H32 -172°; Si2-C5-P9-C10 178°; C5-P9-C10-C11 76°; hydrogen bond O20-H···O8 1.70 Å | 0.00 |
| 2 | C1-Si2-C5-C6 -74°; Si2-C5-C6-N7 98°; C5-C6-N7-H32 -173°; Si2-C5-P9-C10 -179°; C5-P9-C10-C11 -61°; hydrogen bond O20-H···O8 1.70 Å | 0.16 |
| 3 | C1-Si2-C5-C6 47°; Si2-C5-C6-N7 88°; C5-C6-N7-H32 -9°; Si2-C5-P9-C10 170°; C5-P9-C10-C11 176° | 1.05 |
| 4 | C1-Si2-C5-C6 49°; Si2-C5-C6-N7 111°; C5-C6-N7-H32 -8°; Si2-C5-P9-C10 179°; C5-P9-C10-C11 -77° | 5.52 |
| 5 | C1-Si2-C5-C6 89°; Si2-C5-C6-N7 -63°; C5-C6-N7-H32 -166°; Si2-C5-P9-C10 -68°; C5-P9-C10-C11 -57°; hydrogen bond O20-H···O8 2.01 Å | 21.13 |

**C[Si](C)(C)[C@H](C(N)=O)[P@@]([C@H]1CC[C@](N)(F)CSC1)[C@H](O)F**

| conformer | shape | relative energy (kJ/mol) |
| --- | --- | --- |
| 1 | C1-Si2-C5-C6 73°; Si2-C5-C6-N7 132°; C5-C6-N7-H32 11°; Si2-C5-P9-C10 80°; C5-P9-C10-C11 100° | 0.00 |
| 2 | C1-Si2-C5-C6 -70°; Si2-C5-C6-N7 95°; C5-C6-N7-H32 0°; Si2-C5-P9-C10 -59°; C5-P9-C10-C11 177°; hydrogen bond O20-H···O8 1.72 Å | 4.08 |
| 3 | C1-Si2-C5-C6 -55°; Si2-C5-C6-N7 -33°; C5-C6-N7-H32 -7°; Si2-C5-P9-C10 66°; C5-P9-C10-C11 44°; hydrogen bond O20-H···O8 1.75 Å | 15.42 |
| 4 | C1-Si2-C5-C6 93°; Si2-C5-C6-N7 -75°; C5-C6-N7-H32 -16°; Si2-C5-P9-C10 -175°; C5-P9-C10-C11 54° | 19.05 |
| 5 | C1-Si2-C5-C6 71°; Si2-C5-C6-N7 -77°; C5-C6-N7-H32 -13°; Si2-C5-P9-C10 -72°; C5-P9-C10-C11 162° | 22.12 |

**C[Si](C)(C)[C@H](C(N)=O)[P@@]([C@H]1CC[C@@](N)(F)CSC1)[C@@H](O)F**

| conformer | shape | relative energy (kJ/mol) |
| --- | --- | --- |
| 1 | C1-Si2-C5-C6 -166°; Si2-C5-C6-N7 142°; C5-C6-N7-H32 173°; Si2-C5-P9-C10 118°; C5-P9-C10-C11 157° | 0.00 |
| 2 | C1-Si2-C5-C6 89°; Si2-C5-C6-N7 -74°; C5-C6-N7-H32 -18°; Si2-C5-P9-C10 -178°; C5-P9-C10-C11 50° | 3.33 |
| 3 | C1-Si2-C5-C6 164°; Si2-C5-C6-N7 66°; C5-C6-N7-H32 173°; Si2-C5-P9-C10 86°; C5-P9-C10-C11 -175°; hydrogen bond O20-H···O8 1.87 Å | 6.01 |
| 4 | C1-Si2-C5-C6 81°; Si2-C5-C6-N7 -83°; C5-C6-N7-H32 -20°; Si2-C5-P9-C10 -159°; C5-P9-C10-C11 -80° | 8.64 |
| 5 | C1-Si2-C5-C6 57°; Si2-C5-C6-N7 -40°; C5-C6-N7-H32 -4°; Si2-C5-P9-C10 74°; C5-P9-C10-C11 73°; hydrogen bond O20-H···O8 1.96 Å | 9.95 |